A relaxed molecule, calculated positions (Å). Atoms in the order of the SMILES, hydrogens last

Positions:
C1 -1.253 -3.214 -4.326
C2 -0.482 -2.435 -3.558
C3 -0.935 -1.806 -2.334
C4 -0.139 -1.030 -1.577
C5 -0.501 -0.354 -0.331
C6 -1.784 -0.414 0.228
C7 -2.067 0.247 1.413
C8 -1.084 0.981 2.069
C9 0.202 1.054 1.530
C10 1.227 1.804 2.190
C11 2.095 2.433 2.747
C12 3.141 3.195 3.422
C13 0.478 0.386 0.333
H14 -2.283 -3.416 -4.062
H15 -0.873 -3.664 -5.231
H16 0.547 -2.249 -3.847
H17 -1.962 -1.993 -2.043
H18 0.883 -0.877 -1.907
H19 -2.565 -0.975 -0.265
H20 -3.062 0.194 1.832
H21 -1.304 1.497 2.992
H22 2.823 4.223 3.586
H23 3.373 2.754 4.390
H24 4.051 3.209 2.828
H25 1.476 0.447 -0.081

Bonds of each atom but hydrogen, with their lengths:
C1: C2 1.338, H14 1.082, H15 1.080
C2: C1 1.338, C3 1.449, H16 1.085
C3: C2 1.449, C4 1.345, H17 1.084
C4: C3 1.345, C5 1.463, H18 1.085
C5: C4 1.463, C6 1.401, C13 1.395
C6: C5 1.401, C7 1.386, H19 1.081
C7: C6 1.386, C8 1.391, H20 1.081
C8: C7 1.391, C9 1.396, H21 1.080
C9: C8 1.396, C10 1.431, C13 1.398
C10: C9 1.431, C11 1.208
C11: C10 1.208, C12 1.460
C12: C11 1.460, H22 1.088, H23 1.089, H24 1.087
C13: C5 1.395, C9 1.398, H25 1.082

Double bonds: C1=C2, C3=C4
Triple bond: C10#C11
Aromatic bonds: C5:C6, C5:C13, C6:C7, C7:C8, C8:C9, C9:C13

SMILES: C=C/C=C/c1cccc(C#CC)c1